# Computed bond dissociation enthalpy by substituent (isolated molecules, 298.15 K, ±0.6 kcal/mol)

substituent,molecule,product,bond dissociation enthalpy (kcal/mol)
carbamoyl,NCc1cccc(NC(=O)CC(N)=O)c1,NCc1c[c]cc(NC(=O)CC(N)=O)c1 + [H],112.4
aminomethyl,NCCC(=O)Nc1cccc(CN)c1,NCCC(=O)Nc1c[c]cc(CN)c1 + [H],112.4
cyclopropyl,NCc1cccc(NC(=O)CC2CC2)c1,NCc1c[c]cc(NC(=O)CC2CC2)c1 + [H],112.4
acetyl,CC(=O)CC(=O)Nc1cccc(CN)c1,CC(=O)CC(=O)Nc1c[c]cc(CN)c1 + [H],112.4
dimethylamino,CN(C)CC(=O)Nc1cccc(CN)c1,CN(C)CC(=O)Nc1c[c]cc(CN)c1 + [H],112.4
methyl,CCC(=O)Nc1cccc(CN)c1,CCC(=O)Nc1c[c]cc(CN)c1 + [H],112.4
isopropyl,CC(C)CC(=O)Nc1cccc(CN)c1,CC(C)CC(=O)Nc1c[c]cc(CN)c1 + [H],112.5
ethyl,CCCC(=O)Nc1cccc(CN)c1,CCCC(=O)Nc1c[c]cc(CN)c1 + [H],112.5
vinyl,C=CCC(=O)Nc1cccc(CN)c1,C=CCC(=O)Nc1c[c]cc(CN)c1 + [H],112.5
tert-butyl,CC(C)(C)CC(=O)Nc1cccc(CN)c1,CC(C)(C)CC(=O)Nc1c[c]cc(CN)c1 + [H],112.5
methoxy,COCC(=O)Nc1cccc(CN)c1,COCC(=O)Nc1c[c]cc(CN)c1 + [H],112.5
H,CC(=O)Nc1cccc(CN)c1,CC(=O)Nc1c[c]cc(CN)c1 + [H],112.5
methylthio,CSCC(=O)Nc1cccc(CN)c1,CSCC(=O)Nc1c[c]cc(CN)c1 + [H],112.5
amino,NCC(=O)Nc1cccc(CN)c1,NCC(=O)Nc1c[c]cc(CN)c1 + [H],112.5
acetamido,CC(=O)NCC(=O)Nc1cccc(CN)c1,CC(=O)NCC(=O)Nc1c[c]cc(CN)c1 + [H],112.5
mercapto,NCc1cccc(NC(=O)CS)c1,NCc1c[c]cc(NC(=O)CS)c1 + [H],112.5
ethynyl,C#CCC(=O)Nc1cccc(CN)c1,C#CCC(=O)Nc1c[c]cc(CN)c1 + [H],112.6
phenyl,NCc1cccc(NC(=O)Cc2ccccc2)c1,NCc1c[c]cc(NC(=O)Cc2ccccc2)c1 + [H],112.6
fluoro,NCc1cccc(NC(=O)CF)c1,NCc1c[c]cc(NC(=O)CF)c1 + [H],112.6
methoxycarbonyl,COC(=O)CC(=O)Nc1cccc(CN)c1,COC(=O)CC(=O)Nc1c[c]cc(CN)c1 + [H],112.6
chloro,NCc1cccc(NC(=O)CCl)c1,NCc1c[c]cc(NC(=O)CCl)c1 + [H],112.6
hydroxymethyl,NCc1cccc(NC(=O)CCO)c1,NCc1c[c]cc(NC(=O)CCO)c1 + [H],112.6
acetoxy,CC(=O)OCC(=O)Nc1cccc(CN)c1,CC(=O)OCC(=O)Nc1c[c]cc(CN)c1 + [H],112.6
bromo,NCc1cccc(NC(=O)CBr)c1,NCc1c[c]cc(NC(=O)CBr)c1 + [H],112.6
methylsulfonyl,CS(=O)(=O)CC(=O)Nc1cccc(CN)c1,CS(=O)(=O)CC(=O)Nc1c[c]cc(CN)c1 + [H],112.6
formyl,NCc1cccc(NC(=O)CC=O)c1,NCc1c[c]cc(NC(=O)CC=O)c1 + [H],112.6
trifluoromethyl,NCc1cccc(NC(=O)CC(F)(F)F)c1,NCc1c[c]cc(NC(=O)CC(F)(F)F)c1 + [H],112.7
carboxy,NCc1cccc(NC(=O)CC(=O)O)c1,NCc1c[c]cc(NC(=O)CC(=O)O)c1 + [H],112.7
hydroxy,NCc1cccc(NC(=O)CO)c1,NCc1c[c]cc(NC(=O)CO)c1 + [H],112.7
cyano,N#CCC(=O)Nc1cccc(CN)c1,N#CCC(=O)Nc1c[c]cc(CN)c1 + [H],112.7
nitro,NCc1cccc(NC(=O)C[N+](=O)[O-])c1,NCc1c[c]cc(NC(=O)C[N+](=O)[O-])c1 + [H],112.7